**Enthalpies of homolysis (computed, isolated molecules, 298.15 K, ±0.02 eV)**

**C=C(C)CC(C)CC=O**

bond: radicals formed; enthalpy of homolysis (eV)
C-C: [CH2]C(=C)C + C[CH]CC=O; 3.268
C-C: C=C(C)C[CH]C + [CH2]C=O; 3.556
C-C: [CH2]C(C)CC(=C)C + [CH]=O; 3.668
C-H: [CH2]C(=C)CC(C)CC=O + [H]; 3.842
C-C: C=C(C)C[CH]CC=O + [CH3]; 3.850
C-H: C=C(C)CC(C)C[C]=O + [H]; 3.864
C-H: C=C(C)[CH]C(C)CC=O + [H]; 3.894
C-H: C=C(C)CC(C)[CH]C=O + [H]; 3.953
C-H: C=C(C)C[C](C)CC=O + [H]; 4.184
C-C: C=[C]C + [CH2]C(C)CC=O; 4.296
C-C: C=[C]CC(C)CC=O + [CH3]; 4.301
C-H: [CH2]C(CC=O)CC(=C)C + [H]; 4.427
C-H: [CH]=C(C)CC(C)CC=O + [H]; 4.858

**CC(=O)C1CC1N(C)C**

C-N: C[N]C1CC1C(C)=O + [CH3]; 3.308
C-C: [CH3] + CN(C)C1CC1[C]=O; 3.693
C-N: CC(=O)C1[CH]C1 + C[N]C; 3.939
C-H: [CH2]N(C)C1CC1C(C)=O + [H]; 4.052
C-C: C[C]=O + CN(C)C1[CH]C1; 4.171
C-H: [CH2]C(=O)C1CC1N(C)C + [H]; 4.173
C-H: CC(=O)C1C[C]1N(C)C + [H]; 4.338
C-H: CC(=O)[C]1CC1N(C)C + [H]; 4.605
C-H: CC(=O)C1[CH]C1N(C)C + [H]; 4.838

**C=CCNC=CSC**

C-N: [CH2]C=C + CSC=C[NH]; 2.281
C-S: C=CCNC=C[S] + [CH3]; 2.432
C-H: C=C[CH]NC=CSC + [H]; 3.443
N-H: C=CC[N]C=CSC + [H]; 3.581
C-S: [CH]=CNCC=C + C[S]; 3.803
C-C: [CH]=C + [CH2]NC=CSC; 3.974
C-H: [CH2]SC=CNCC=C + [H]; 4.079
C-N: C=CC[NH] + [CH]=CSC; 4.428
C-H: C=CCNC=[C]SC + [H]; 4.515
C-H: C=CCN[C]=CSC + [H]; 4.668
C-H: C=[C]CNC=CSC + [H]; 4.686
C-H: [CH]=CCNC=CSC + [H]; 4.863

**O=[N+]([O-])c1ncno1**

C-N: O=[N+][O-] + [c]1ncno1; 2.795
C-H: O=[N+]([O-])c1n[c]no1 + [H]; 5.217

**OCc1cnc(F)nc1**

C-O: [OH] + [CH2]c1cnc(F)nc1; 3.548
C-H: O[CH]c1cnc(F)nc1 + [H]; 3.636
C-C: [CH2]O + Fc1nc[c]cn1; 4.415
O-H: [O]Cc1cnc(F)nc1 + [H]; 4.591
C-H: OCc1[c]nc(F)nc1 + [H]; 4.660
C-F: OCc1cn[c]nc1 + [F]; 5.615

**CCC(C)B(O)O**

C-C: [CH2]C + C[CH]B(O)O; 3.456
C-C: CC[CH]B(O)O + [CH3]; 3.521
C-C: [CH3] + [CH2]C(C)B(O)O; 3.806
C-H: CC[C](C)B(O)O + [H]; 3.908
C-H: C[CH]C(C)B(O)O + [H]; 4.205
C-B: C[CH]CC + O[B]O; 4.277
C-H: [CH2]C(CC)B(O)O + [H]; 4.321
C-H: [CH2]CC(C)B(O)O + [H]; 4.328
O-H: CCC(C)B([O])O + [H]; 4.925
B-O: CCC(C)[B]O + [OH]; 6.525